**Acidities of CCOC(=O)CBr (computed, gas phase, 298.15 K, machine-learned potential, ±1.8 kJ/mol)**

ion formed: atom; deprotonation enthalpy (kJ/mol)
- CCOC(=O)[CH-]Br: C; 1509.6